# Conformers (computed, gas phase, atoms numbered as in the SMILES, hydrogens last, from a machine-learned potential, ±0.4 kJ/mol)

## c1ccc(SC2(/N=N/[C@H]3CCC[C@H]4CCC[C@@H]4C3)CC2)cc1

conformer	shape	relative energy (kJ/mol)
1	C3-C4-S5-C6 165°; C4-S5-C6-N7 -73°; S5-C6-N7-N8 131°; N7-N8-C9-C10 -36°	0.00
2	C3-C4-S5-C6 167°; C4-S5-C6-N7 82°; S5-C6-N7-N8 179°; N7-N8-C9-C10 105°	0.05
3	C3-C4-S5-C6 -40°; C4-S5-C6-N7 -64°; S5-C6-N7-N8 116°; N7-N8-C9-C10 93°	1.36
4	C3-C4-S5-C6 -75°; C4-S5-C6-N7 75°; S5-C6-N7-N8 177°; N7-N8-C9-C10 105°	1.77
5	C3-C4-S5-C6 154°; C4-S5-C6-N7 85°; S5-C6-N7-N8 179°; N7-N8-C9-C10 131°	5.96

## c1ccc(SC2(/N=N/[C@H]3CCC[C@@H]4CCC[C@H]4C3)CC2)cc1

conformer	shape	relative energy (kJ/mol)
1	C3-C4-S5-C6 175°; C4-S5-C6-N7 77°; S5-C6-N7-N8 -172°; N7-N8-C9-C10 132°	0.00
2	C3-C4-S5-C6 -177°; C4-S5-C6-N7 76°; S5-C6-N7-N8 -141°; N7-N8-C9-C10 132°	0.69
3	C3-C4-S5-C6 -84°; C4-S5-C6-N7 73°; S5-C6-N7-N8 -149°; N7-N8-C9-C10 134°	3.43
4	C3-C4-S5-C6 114°; C4-S5-C6-N7 -65°; S5-C6-N7-N8 158°; N7-N8-C9-C10 116°	5.01
5	C3-C4-S5-C6 -77°; C4-S5-C6-N7 72°; S5-C6-N7-N8 178°; N7-N8-C9-C10 -26°	6.04

## c1ccc(SC2(/N=N/[C@H]3CCC[C@@H]4CCC[C@@H]4C3)CC2)cc1

conformer	shape	relative energy (kJ/mol)
1	C3-C4-S5-C6 45°; C4-S5-C6-N7 67°; S5-C6-N7-N8 -133°; N7-N8-C9-C10 132°	0.00
2	C3-C4-S5-C6 9°; C4-S5-C6-N7 -80°; S5-C6-N7-N8 -177°; N7-N8-C9-C10 122°	2.06
3	C3-C4-S5-C6 -77°; C4-S5-C6-N7 72°; S5-C6-N7-N8 172°; N7-N8-C9-C10 1°	6.51
4	C3-C4-S5-C6 -150°; C4-S5-C6-N7 64°; S5-C6-N7-N8 -135°; N7-N8-C9-C10 -161°	6.95
5	C3-C4-S5-C6 158°; C4-S5-C6-N7 -60°; S5-C6-N7-N8 180°; N7-N8-C9-C10 -93°	15.86

## CC#CCC(=O)SCC(F)(F)F

conformer	shape	relative energy (kJ/mol)
1	C3-C4-C5-O6 -177°; C4-C5-S7-C8 178°; C5-S7-C8-C9 -99°; S7-C8-C9-F10 -60°	0.00
2	C3-C4-C5-O6 178°; C4-C5-S7-C8 -179°; C5-S7-C8-C9 -179°; S7-C8-C9-F10 180°	5.12
3	C3-C4-C5-O6 10°; C4-C5-S7-C8 -175°; C5-S7-C8-C9 99°; S7-C8-C9-F10 -180°	6.19
4	C3-C4-C5-O6 80°; C4-C5-S7-C8 179°; C5-S7-C8-C9 100°; S7-C8-C9-F10 -179°	6.44
5	C3-C4-C5-O6 -96°; C4-C5-S7-C8 -177°; C5-S7-C8-C9 179°; S7-C8-C9-F10 -60°	12.06

19
CC#CCC(=O)SCC(F)(F)F conformer 1, 0.00 kJ/mol
C 1.3702 3.0517 -2.0908
C 0.8472 2.5242 -0.8357
C 0.4123 2.0706 0.1930
C -0.1210 1.4924 1.4191
C -0.6703 0.0795 1.2856
O -1.1784 -0.4890 2.2153
S -0.4991 -0.6325 -0.3396
C -1.2001 -2.2465 0.0217
C -0.1435 -3.2946 0.2664
F 0.6500 -3.4617 -0.7973
F -0.7200 -4.4762 0.5203
F 0.6357 -2.9951 1.3047
H 1.5273 2.2427 -2.8021
H 0.6753 3.7641 -2.5306
H 2.3222 3.5535 -1.9309
H -0.9339 2.0988 1.8205
H 0.6456 1.4427 2.1941
H -1.8185 -2.1630 0.9135
H -1.8011 -2.5613 -0.8271

19
CC#CCC(=O)SCC(F)(F)F conformer 2, 5.12 kJ/mol
C -2.8207 2.0630 -1.6679
C -1.9545 0.8922 -1.7508
C -1.2368 -0.0747 -1.8070
C -0.3565 -1.2349 -1.8418
C 0.5761 -1.3735 -0.6473
O 1.3239 -2.3113 -0.5316
S 0.4799 -0.0579 0.5355
C 1.7498 -0.7152 1.6378
C 1.9176 0.1788 2.8375
F 2.8587 -0.3142 3.6492
F 0.7919 0.2856 3.5491
F 2.2927 1.4149 2.4950
H -2.3959 2.8979 -2.2213
H -3.8034 1.8422 -2.0798
H -2.9463 2.3680 -0.6308
H 0.2837 -1.2137 -2.7252
H -0.9289 -2.1619 -1.8915
H 1.4686 -1.7084 1.9764
H 2.7002 -0.7767 1.1145

19
CC#CCC(=O)SCC(F)(F)F conformer 3, 6.19 kJ/mol
C -1.9562 3.3793 2.3495
C -0.9175 2.5448 1.7551
C -0.0669 1.8504 1.2601
C 0.9507 1.0046 0.6548
C 0.3965 -0.2975 0.0991
O -0.7651 -0.5631 -0.0222
S 1.7217 -1.4104 -0.3744
C 0.7292 -2.7223 -1.0897
C 0.6552 -2.6431 -2.5945
F -0.0969 -3.6445 -3.0665
F 1.8620 -2.7514 -3.1596
F 0.1156 -1.5000 -3.0146
H -1.9355 4.3805 1.9246
H -1.8166 3.4613 3.4253
H -2.9387 2.9500 2.1640
H 1.4391 1.5175 -0.1770
H 1.7381 0.7603 1.3705
H 1.1639 -3.6800 -0.8180
H -0.2786 -2.6366 -0.6865

19
CC#CCC(=O)SCC(F)(F)F conformer 4, 6.44 kJ/mol
C 0.2873 -0.9989 4.2469
C 0.7836 -0.6700 2.9147
C 1.2007 -0.3919 1.8188
C 1.6725 -0.0411 0.4820
C 0.5186 0.4815 -0.3617
O 0.1010 1.6049 -0.2949
S -0.1558 -0.7695 -1.4377
C -1.4560 0.1998 -2.2056
C -1.0705 0.7142 -3.5705
F -2.0703 1.4427 -4.0813
F -0.8272 -0.2833 -4.4272
F 0.0139 1.4861 -3.5341
H -0.7785 -1.2158 4.2155
H 0.4462 -0.1679 4.9310
H 0.8009 -1.8723 4.6440
H 2.4135 0.7561 0.5345
H 2.1259 -0.9067 -0.0023
H -2.3426 -0.4191 -2.3122
H -1.6632 1.0513 -1.5599